Computed heats of reaction (isolated molecules, 298.15 K, ±0.6 kcal/mol)

reaction: type; ΔH (kcal/mol); ΔG (kcal/mol)
NCCOC(F)(F)F + ClCl = NCC(Cl)OC(F)(F)F + Cl: chlorination of a saturated carbon; -29.3; -28.5
NCCOC(F)(F)F + C = CCOC(F)(F)F + CN: exchange of groups with methane; 4.6; 2.4